Vibrations (calculated, gas phase, harmonic)

C/C(=N/O)[C@H]1C[C@](/C=C\c2ccccn2)(CN)CCC[C@@H]1N(C)C, C19H30N4O

Frequencies (harmonic, cm-1): 0, 29, 40, 47, 70, 92, 94, 122, 126, 148, 153, 160, 174, 180, 199, 213, 225, 245, 254, 262, 280, 291, 303, 320, 324, 347, 360, 395, 403, 408, 417, 428, 444, 471, 485, 521, 547, 559, 573, 591, 613, 632, 637, 713, 728, 741, 753, 771, 819, 824, 838, 850, 875, 892, 904, 919, 929, 938, 953, 962, 981, 999, 1011, 1012, 1027, 1047, 1056, 1060, 1070, 1075, 1079, 1096, 1100, 1110, 1121, 1122, 1134, 1147, 1167, 1174, 1187, 1197, 1223, 1226, 1243, 1268, 1285, 1288, 1292, 1305, 1306, 1314, 1320, 1340, 1348, 1364, 1372, 1377, 1386, 1395, 1396, 1407, 1413, 1423, 1429, 1446, 1448, 1473, 1473, 1483, 1487, 1492, 1496, 1500, 1506, 1506, 1512, 1513, 1518, 1522, 1526, 1608, 1634, 1668, 1675, 1704, 2944, 2956, 3014, 3021, 3027, 3032, 3038, 3042, 3044, 3055, 3060, 3065, 3073, 3077, 3087, 3108, 3111, 3115, 3123, 3125, 3134, 3148, 3157, 3159, 3187, 3201, 3214, 3495, 3582, 3848
Zero-point energy: 298.4 kcal/mol
Entropy at 298.15 K (vibrations below 60 cm^-1 counted as 60): 680.4 J/(mol K)
Rotational constants (GHz): 0.326, 0.166, 0.151

C/C(=N/O)[C@H]1C[C@@](/C=C\c2ccccn2)(CN)CCC[C@H]1N(C)C, C19H30N4O

Frequencies (harmonic, cm-1): 13, 33, 39, 53, 63, 77, 96, 112, 120, 130, 150, 168, 200, 208, 214, 230, 238, 250, 258, 284, 287, 312, 318, 324, 352, 372, 384, 402, 406, 410, 420, 442, 447, 460, 486, 517, 525, 558, 580, 600, 625, 637, 675, 706, 730, 741, 750, 754, 808, 837, 849, 864, 874, 884, 904, 908, 913, 933, 945, 962, 983, 1007, 1010, 1012, 1025, 1040, 1046, 1060, 1063, 1068, 1069, 1087, 1089, 1115, 1119, 1121, 1130, 1163, 1166, 1168, 1184, 1192, 1227, 1231, 1247, 1254, 1263, 1278, 1292, 1295, 1306, 1314, 1336, 1346, 1348, 1364, 1373, 1384, 1386, 1390, 1398, 1408, 1415, 1417, 1431, 1443, 1448, 1472, 1475, 1481, 1485, 1489, 1493, 1495, 1498, 1500, 1508, 1513, 1514, 1518, 1530, 1610, 1634, 1663, 1683, 1693, 2896, 2926, 2933, 3007, 3019, 3025, 3032, 3040, 3058, 3065, 3076, 3091, 3095, 3111, 3113, 3116, 3118, 3120, 3124, 3147, 3149, 3152, 3159, 3168, 3186, 3200, 3213, 3505, 3594, 3847
Zero-point energy: 298.6 kcal/mol
Entropy at 298.15 K (vibrations below 60 cm^-1 counted as 60): 677.5 J/(mol K)
Rotational constants (GHz): 0.402, 0.147, 0.128